**Conformers (calculated, gas phase, atoms numbered as in the SMILES, hydrogens last, ±0.4 kJ/mol)**

C[C@@H](c1ccccc1)[C@@H]1CCC[C@@H](/C=C/c2ccccc2)C1

conformer	shape	energy above the lowest (kJ/mol)
1	C1-C2-C3-C4 61°; C1-C2-C9-C10 180°; C12-C13-C14-C15 138°; C14-C15-C16-C17 166°; C2 on C9 equatorial; C14 on C13 axial	0.0
2	C1-C2-C3-C4 65°; C1-C2-C9-C10 -179°; C12-C13-C14-C15 -10°; C14-C15-C16-C17 174°; C2 on C9 equatorial; C14 on C13 axial	1.0
3	C1-C2-C3-C4 -119°; C1-C2-C9-C10 -180°; C12-C13-C14-C15 2°; C14-C15-C16-C17 13°; C2 on C9 axial; C14 on C13 equatorial	1.5
4	C1-C2-C3-C4 21°; C1-C2-C9-C10 63°; C12-C13-C14-C15 -11°; C14-C15-C16-C17 11°; C2 on C9 equatorial; C14 on C13 axial	3.0
5	C1-C2-C3-C4 44°; C1-C2-C9-C10 -67°; C12-C13-C14-C15 -10°; C14-C15-C16-C17 -165°; C2 on C9 equatorial; C14 on C13 axial	3.4

C[C@@H](c1ccccc1)[C@@H]1CCC[C@@H](/C=C\c2ccccc2)C1

conformer	shape	energy above the lowest (kJ/mol)
1	C1-C2-C3-C4 -117°; C1-C2-C9-C10 -172°; C12-C13-C14-C15 -125°; C14-C15-C16-C17 -44°; C2 on C9 axial; C14 on C13 equatorial	0.0
2	C1-C2-C3-C4 26°; C1-C2-C9-C10 64°; C12-C13-C14-C15 -173°; C14-C15-C16-C17 -125°; C2 on C9 equatorial; C14 on C13 axial	4.3
3	C1-C2-C3-C4 64°; C1-C2-C9-C10 -179°; C12-C13-C14-C15 177°; C14-C15-C16-C17 -132°; C2 on C9 equatorial; C14 on C13 axial	5.8
4	C1-C2-C3-C4 -136°; C1-C2-C9-C10 -66°; C12-C13-C14-C15 -131°; C14-C15-C16-C17 -39°; C2 on C9 equatorial; C14 on C13 axial	6.0
5	C1-C2-C3-C4 -135°; C1-C2-C9-C10 -63°; C12-C13-C14-C15 179°; C14-C15-C16-C17 41°; C2 on C9 equatorial; C14 on C13 axial	9.2

C[C@@H](c1ccccc1)[C@H]1CCC[C@@H](/C=C/c2ccccc2)C1

conformer	shape	energy above the lowest (kJ/mol)
1	C1-C2-C3-C4 63°; C1-C2-C9-C10 54°; C12-C13-C14-C15 -116°; C14-C15-C16-C17 18°; C2 on C9 equatorial; C14 on C13 equatorial	0.0
2	C1-C2-C3-C4 -138°; C1-C2-C9-C10 167°; C12-C13-C14-C15 -118°; C14-C15-C16-C17 12°; C2 on C9 equatorial; C14 on C13 equatorial	1.6
3	C1-C2-C3-C4 -135°; C1-C2-C9-C10 170°; C12-C13-C14-C15 -123°; C14-C15-C16-C17 -16°; C2 on C9 equatorial; C14 on C13 equatorial	1.8
4	C1-C2-C3-C4 43°; C1-C2-C9-C10 167°; C12-C13-C14-C15 119°; C14-C15-C16-C17 -10°; C2 on C9 equatorial; C14 on C13 equatorial	3.5
5	C1-C2-C3-C4 -156°; C1-C2-C9-C10 -62°; C12-C13-C14-C15 1°; C14-C15-C16-C17 -15°; C2 on C9 equatorial; C14 on C13 equatorial	5.6